**Bonds broken and formed (computed, gas phase, 298.15 K, bond dissociation enthalpies in kJ/mol, ±2 kJ/mol)**

O=Cc1cc(C(F)(F)F)n[nH]1 + N → Nc1cc(C=O)[nH]n1 + FC(F)F: ΔH 16.7 kJ/mol
  broken: C-C in O=Cc1cc(C(F)(F)F)n[nH]1 474.4, N-H in N 448.6
  formed: C-N in Nc1cc(C=O)[nH]n1 460.2, C-H in FC(F)F 446.1

O=Cc1cc(C2CO2)[nH]n1 + ClCl → Cl + O=Cc1cc(C2OC2Cl)[nH]n1: ΔH -123.8 kJ/mol
  broken: H-C in O=Cc1cc(C2CO2)[nH]n1 437.7, Cl-Cl in ClCl 242.0
  formed: H-Cl in Cl 431.1, C-Cl in O=Cc1cc(C2OC2Cl)[nH]n1 372.4

O=Cc1cc(CO)n[nH]1 + [H][H] → C=O + OCc1cc[nH]n1: ΔH 9.6 kJ/mol
  broken: C-C in O=Cc1cc(CO)n[nH]1 442.8, H-H in [H][H] 435.4
  formed: C-H in C=O 368.5, C-H in OCc1cc[nH]n1 500.1

O=[N+]([O-])c1cc(-c2ccccc2)[nH]n1 + CCl → C + O=[N+]([O-])c1n[nH]c(-c2ccccc2)c1Cl: ΔH 8.7 kJ/mol
  broken: H-C in O=[N+]([O-])c1cc(-c2ccccc2)[nH]n1 513.9, C-Cl in CCl 349.7
  formed: H-C in C 438.0, C-Cl in O=[N+]([O-])c1n[nH]c(-c2ccccc2)c1Cl 416.9

O=[N+]([O-])c1cc[nH]n1 + N → Nc1c[nH]nc1[N+](=O)[O-] + [H][H]: ΔH 58.1 kJ/mol
  broken: C-H in O=[N+]([O-])c1cc[nH]n1 515.4, N-H in N 448.6
  formed: C-N in Nc1c[nH]nc1[N+](=O)[O-] 470.5, H-H in [H][H] 435.4